## Bond lengths and angles, calculated (gas phase, atoms numbered as in the SMILES, hydrogens last)

### NC(CC(=O)O)CC(=O)O

bond,length (Å)
N1-C2,1.467
C2-C3,1.523
C3-C4,1.504
C4=O5,1.205
C4-O6,1.344
C2-C7,1.526
C7-C8,1.523
C8=O9,1.202
C8-O10,1.335

angle,value (degrees)
N1-C2-C3,113.9
N1-C2-C7,109.0
C3-C2-C7,110.1
C2-C3-C4,112.9
C3-C4-O5,125.7
C3-C4-O6,111.6
O5-C4-O6,122.7
C2-C7-C8,115.4
C7-C8-O9,121.9
C7-C8-O10,116.2
O9-C8-O10,122.0

### C#C[C@@H]1C[C@@H](Cl)C[C@H](CN)C1

bond,length (Å)
C1#C2,1.206
C2-C3,1.462
C3-C4,1.532
C4-C5,1.519
C5-Cl6,1.808
C5-C7,1.519
C7-C8,1.525
C8-C9,1.522
C9-N10,1.461
C8-C11,1.525
C11-C3,1.533

angle,value (degrees)
C1-C2-C3,178.6
C2-C3-C4,110.5
C2-C3-C11,111.1
C4-C3-C11,110.6
C3-C4-C5,112.0
C4-C5-Cl6,109.6
C4-C5-C7,112.2
Cl6-C5-C7,109.9
C5-C7-C8,112.5
C7-C8-C9,111.5
C7-C8-C11,110.4
C9-C8-C11,110.5
C8-C9-N10,110.9
C8-C11-C3,111.5

### C#C[C@@H]1C[C@H](Cl)C[C@@H](CN)C1

bond,length (Å)
C1#C2,1.206
C2-C3,1.462
C3-C4,1.536
C4-C5,1.516
C5-Cl6,1.796
C5-C7,1.518
C7-C8,1.532
C8-C9,1.528
C9-N10,1.460
C8-C11,1.529
C11-C3,1.534

angle,value (degrees)
C1-C2-C3,178.6
C2-C3-C4,110.5
C2-C3-C11,110.8
C4-C3-C11,110.7
C3-C4-C5,110.0
C4-C5-Cl6,109.5
C4-C5-C7,111.7
Cl6-C5-C7,109.5
C5-C7-C8,111.4
C7-C8-C9,111.5
C7-C8-C11,110.6
C9-C8-C11,112.8
C8-C9-N10,110.5
C8-C11-C3,112.1

### N[C@@]1(NCc2cc(F)cc(C=O)c2)Cc2nn[nH]c2[C@@H](B(O)O)C1

bond,length (Å)
N1-C2,1.460
C2-N3,1.473
N3-C4,1.458
C4-C5,1.511
C5:C6,1.400
C6:C7,1.379
C7-F8,1.341
C7:C9,1.385
C9:C10,1.390
C10-C11,1.479
C11=O12,1.209
C10:C13,1.397
C2-C14,1.537
C14-C15,1.487
C15:N16,1.361
N16:N17,1.305
N17:N18,1.345
N18:C19,1.349
C19-C20,1.488
C20-B21,1.576
B21-O22,1.361
B21-O23,1.371
C20-C24,1.535
C24-C2,1.536
C13:C5,1.386
C19:C15,1.368

angle,value (degrees)
N1-C2-N3,115.9
N1-C2-C14,107.0
N1-C2-C24,106.7
N3-C2-C14,106.6
N3-C2-C24,109.9
C14-C2-C24,110.9
C2-N3-C4,117.2
N3-C4-C5,113.0
C4-C5-C6,119.3
C4-C5-C13,121.4
C6-C5-C13,119.3
C5-C6-C7,119.3
C6-C7-F8,119.0
C6-C7-C9,122.3

### C[C@@]1(/C=N/O)CCOC1

bond,length (Å)
C1-C2,1.524
C2-C3,1.501
C3=N4,1.271
N4-O5,1.404
C2-C6,1.530
C6-C7,1.531
C7-O8,1.434
O8-C9,1.413
C9-C2,1.530

angle,value (degrees)
C1-C2-C3,109.5
C1-C2-C6,113.9
C1-C2-C9,112.6
C3-C2-C6,112.4
C3-C2-C9,108.6
C6-C2-C9,99.5
C2-C3-N4,121.5
C3-N4-O5,110.6
C2-C6-C7,103.5
C6-C7-O8,106.8
C7-O8-C9,108.4
O8-C9-C2,105.5

### N#CNc1cc([C@@H](O)c2nncs2)cc([N+](=O)[O-])c1COCN

bond,length (Å)
N1#C2,1.161
C2-N3,1.334
N3-C4,1.400
C4:C5,1.394
C5:C6,1.386
C6-C7,1.512
C7-O8,1.411
C7-C9,1.505
C9:N10,1.300
N10:N11,1.371
N11:C12,1.299
C12:S13,1.717
C6:C14,1.390
C14:C15,1.383
C15-N16,1.470
N16=O17,1.223
N16-O18,1.222
C15:C19,1.393
C19-C20,1.499
C20-O21,1.424
O21-C22,1.405
C22-N23,1.457
C19:C4,1.403
S13:C9,1.723

angle,value (degrees)
N1-C2-N3,179.5
C2-N3-C4,121.2
N3-C4-C5,120.1
N3-C4-C19,118.5
C5-C4-C19,121.4
C4-C5-C6,120.0
C5-C6-C7,121.0
C5-C6-C14,120.2
C7-C6-C14,118.7
C6-C7-O8,108.4
C6-C7-C9,110.2
O8-C7-C9,111.5
C7-C9-N10,122.6
C7-C9-S13,123.0